Calculated electron affinities of radicals (isolated molecules, 298.15 K, from a machine-learned potential, ±2 kJ/mol)

| radical | anion | electron affinity (kJ/mol) |
| --- | --- | --- |
| CC(C)CC([NH])(O)CO | CC(C)CC([NH-])(O)CO | 183.7 |
| CC(C)CC(N)(O)C[O] | CC(C)CC(N)(O)C[O-] | 253.6 |
| CC(C)CC(N)([O])CO | CC(C)CC(N)([O-])CO | 264.6 |